Bonds broken and formed (calculated, gas phase, 298.15 K, bond dissociation enthalpies in kcal/mol, ±0.6 kcal/mol)

CS(=O)(=O)c1ccc2cc(C(N)=O)oc2c1 + ClCl → CS(=O)(=O)c1cc(Cl)c2cc(C(N)=O)oc2c1 + Cl: ΔH -28.2 kcal/mol
  broken: C-H in CS(=O)(=O)c1ccc2cc(C(N)=O)oc2c1 114.3, Cl-Cl in ClCl 57.8
  formed: C-Cl in CS(=O)(=O)c1cc(Cl)c2cc(C(N)=O)oc2c1 97.3, H-Cl in Cl 103.0

CCC1NC1c1ccncc1 + Cl → CCC1NC1(Cl)c1ccncc1 + [H][H]: ΔH 15.1 kcal/mol
  broken: C-H in CCC1NC1c1ccncc1 97.0, Cl-H in Cl 103.0
  formed: C-Cl in CCC1NC1(Cl)c1ccncc1 80.8, H-H in [H][H] 104.1

CC(C)C1CC(C(C)C)C(=O)O1 + C → CC1CC(C(C)C)C(=O)O1 + CCC: ΔH 4.7 kcal/mol
  broken: C-C in CC(C)C1CC(C(C)C)C(=O)O1 88.5, C-H in C 104.7
  formed: C-C in CC1CC(C(C)C)C(=O)O1 90.1, C-H in CCC 98.4

CC(=O)NC1CCC(C(C)=O)C1 + ClCl → Cl + CC(=O)NC1CC(C(C)=O)CC1Cl: ΔH -29.0 kcal/mol
  broken: H-C in CC(=O)NC1CCC(C(C)=O)C1 99.0, Cl-Cl in ClCl 57.8
  formed: H-Cl in Cl 103.0, C-Cl in CC(=O)NC1CC(C(C)=O)CC1Cl 82.8

C#CC(O)CCOC + Cl → C#CC(O)CCOCCl + [H][H]: ΔH 12.9 kcal/mol
  broken: C-H in C#CC(O)CCOC 97.9, Cl-H in Cl 103.0
  formed: C-Cl in C#CC(O)CCOCCl 83.9, H-H in [H][H] 104.1